Calculated positions (Å) and forces (eV/Å, ±0.009), distorted molecules. Atoms in the order of the SMILES, hydrogens last

## CC#CCC(=O)C[C@H](O)CCl

Energy above the relaxed shape: 0.365 eV

Positions:
C1 -2.395 3.177 -0.357
C2 -1.774 2.187 0.516
C3 -1.266 1.368 1.242
C4 -0.649 0.334 2.069
C5 -0.180 -0.846 1.229
O6 -0.603 -1.962 1.443
C7 0.842 -0.560 0.158
C8 1.050 -1.735 -0.782
O9 1.545 -2.868 -0.093
C10 2.091 -1.446 -1.843
Cl11 1.549 -0.152 -2.943
H12 -1.865 3.235 -1.305
H13 -2.376 4.163 0.105
H14 -3.431 2.914 -0.561
H15 -1.347 -0.045 2.813
H16 0.218 0.745 2.591
H17 1.786 -0.324 0.662
H18 0.577 0.227 -0.324
H19 0.102 -1.970 -1.276
H20 0.870 -3.092 0.559
H21 3.027 -1.127 -1.393
H22 2.261 -2.335 -2.442

Forces:
C1 0.013 0.016 0.004
C2 0.000 -0.015 -0.009
C3 0.007 0.002 -0.013
C4 0.000 -0.011 -0.001
C5 0.036 -0.081 0.062
O6 -0.023 -0.020 0.020
C7 1.688 -4.925 3.027
C8 0.041 -0.073 0.075
O9 -0.026 -0.024 -0.003
C10 0.002 -0.008 -0.007
Cl11 -0.006 0.011 0.027
H12 0.001 0.002 -0.002
H13 -0.004 -0.010 -0.005
H14 -0.004 0.002 0.004
H15 -0.003 -0.001 -0.003
H16 0.004 0.003 0.000
H17 0.010 -0.079 0.044
H18 -1.751 5.203 -3.203
H19 -0.001 0.000 0.001
H20 0.023 0.006 -0.016
H21 -0.004 0.002 0.000
H22 -0.003 -0.003 -0.002

## CS(=O)(=O)/C=C(/c1ccco1)C1CC1

Energy above the relaxed shape: 6.259 eV

Positions:
C1 -2.450 0.739 2.681
S2 -1.770 1.460 1.302
O3 -0.676 2.302 1.795
O4 -2.681 1.899 0.366
C5 -0.800 -0.182 0.586
C6 0.238 -0.066 0.046
C7 0.768 -1.369 -0.529
C8 1.937 -1.537 -1.163
C9 1.740 -3.080 -1.240
C10 0.656 -3.596 -0.647
O11 -0.017 -2.515 -0.127
C12 1.093 1.190 -0.268
C13 0.187 2.377 -1.052
C14 1.290 1.477 -1.707
H15 -3.287 -0.027 2.348
H16 -1.936 0.216 3.370
H17 -3.024 1.588 3.175
H18 -1.457 -1.100 0.977
H19 2.636 -0.952 -1.643
H20 2.504 -3.677 -1.714
H21 0.319 -4.434 -0.418
H22 1.793 1.308 0.357
H23 0.709 3.359 -0.665
H24 -0.701 2.296 -1.388
H25 0.963 0.865 -2.550
H26 2.311 1.870 -2.067

Forces:
C1 -6.728 0.649 -0.990
S2 8.249 -3.042 1.252
O3 -1.832 -0.225 -0.291
O4 -3.162 1.422 -2.094
C5 -15.307 0.377 8.863
C6 11.977 -0.214 -7.259
C7 -1.441 2.216 2.537
C8 -3.922 -6.507 1.011
C9 3.348 -0.046 -1.674
C10 3.344 9.247 -1.571
O11 1.379 1.966 -0.944
C12 -8.842 -2.111 -6.050
C13 11.991 1.053 3.805
C14 1.139 1.361 -1.641
H15 1.454 1.618 0.324
H16 2.749 -1.195 1.883
H17 0.674 -1.010 -0.375
H18 1.851 1.946 -1.527
H19 1.106 1.094 -0.552
H20 -0.044 -0.247 -0.077
H21 -2.731 -7.272 1.567
H22 4.918 1.830 4.664
H23 -2.000 -1.726 -1.116
H24 -6.166 -0.702 -1.556
H25 -0.360 -0.455 0.778
H26 -1.645 -0.027 1.030

## COc1ccc([C@H]2N[C@H]2[S@](C)=O)cc1

Energy above the relaxed shape: 5.587 eV

Positions:
C1 -4.655 -0.268 0.440
O2 -3.659 -0.787 -0.545
C3 -2.422 -0.698 -0.285
C4 -1.752 -1.000 -1.426
C5 -0.293 -1.099 -1.282
C6 0.340 -1.039 -0.078
C7 1.697 -1.143 0.183
N8 2.657 -0.637 -0.854
C9 2.700 0.069 0.485
S10 1.816 1.759 0.091
C11 3.345 2.561 -0.560
O12 1.886 2.340 1.706
C13 -0.582 -0.481 1.077
C14 -1.822 -0.568 0.998
H15 -5.521 -0.197 0.010
H16 -4.511 -1.002 1.237
H17 -4.412 0.607 0.930
H18 -2.210 -1.141 -2.406
H19 0.345 -1.289 -2.143
H20 2.084 -1.935 0.753
H21 3.529 -1.184 -0.882
H22 3.492 0.107 1.021
H23 4.315 2.439 0.113
H24 3.667 1.953 -1.539
H25 3.143 3.520 -0.613
H26 -0.170 -0.461 2.120
H27 -2.373 -0.325 1.776

Forces:
C1 6.134 -3.425 1.824
O2 -6.914 1.696 0.790
C3 2.212 -1.101 -0.550
C4 4.792 0.163 -0.090
C5 -0.990 -0.622 -0.975
C6 -5.436 3.310 2.575
C7 5.476 2.088 0.185
N8 0.987 -0.291 1.367
C9 -9.035 0.270 -7.231
S10 3.503 0.093 6.437
C11 3.296 -6.842 -0.381
O12 -0.904 -1.131 -4.458
C13 10.201 -3.127 0.359
C14 -5.256 0.187 -4.671
H15 -4.738 -0.145 -2.428
H16 -1.232 -0.164 0.048
H17 1.023 2.342 0.242
H18 -0.031 0.169 0.614
H19 -0.293 -0.115 -0.077
H20 0.109 -1.391 0.533
H21 -0.716 -0.122 -0.180
H22 4.903 0.222 3.780
H23 -2.451 0.020 -0.749
H24 -1.063 1.853 1.697
H25 -0.959 4.650 -0.935
H26 0.170 0.486 -1.255
H27 -2.787 0.927 3.529

## CP(C)c1cc(-c2cccs2)no1

Energy above the relaxed shape: 0.542 eV

Positions:
C1 -0.652 2.878 2.367
P2 -1.527 1.347 2.168
C3 -0.972 0.387 3.642
C4 -0.428 0.542 0.960
C5 -0.714 -0.044 -0.298
C6 0.537 -0.449 -0.730
C7 0.818 -1.160 -1.996
C8 -0.085 -1.535 -3.016
C9 0.535 -2.172 -4.064
C10 1.892 -2.250 -3.928
S11 2.436 -1.615 -2.423
N12 1.483 -0.175 0.054
O13 0.901 0.458 1.138
H14 0.444 2.722 2.604
H15 -0.742 3.493 1.496
H16 -1.073 3.432 3.237
H17 0.135 0.487 3.744
H18 -1.279 -0.611 3.633
H19 -1.409 0.913 4.558
H20 -1.698 -0.124 -0.706
H21 -1.136 -1.341 -2.919
H22 -0.019 -2.515 -4.927
H23 2.598 -2.741 -4.604

Forces:
C1 1.756 0.787 1.867
P2 -0.618 -1.492 -0.321
C3 0.924 3.029 1.399
C4 -0.569 -0.845 -2.417
C5 -0.799 1.561 3.163
C6 -1.251 -1.869 -3.911
C7 -0.425 -0.184 -0.701
C8 0.544 1.168 2.816
C9 0.318 -0.384 -1.396
C10 0.656 -0.588 -0.076
S11 -0.707 0.098 -0.325
N12 2.306 0.709 2.088
O13 0.158 0.331 0.736
H14 -1.101 0.169 -0.371
H15 -0.082 0.314 -0.500
H16 0.132 -0.314 -0.618
H17 -0.772 -0.346 -0.086
H18 -0.465 -1.458 -0.137
H19 0.407 -0.780 -1.102
H20 -0.067 -0.140 -0.322
H21 -0.231 0.001 -0.111
H22 0.215 -0.104 -0.037
H23 -0.329 0.339 0.357

## C=C[C@H](O)O/C=C\[C@H]1CO1

Energy above the relaxed shape: 0.364 eV

Positions:
C1 3.720 -0.538 0.398
C2 2.589 -0.454 -0.326
C3 1.678 0.675 -0.170
O4 1.878 1.505 0.962
O5 0.404 0.093 -0.204
C6 -0.649 1.066 -0.371
C7 -1.887 0.676 -0.381
C8 -2.360 -0.707 -0.266
C9 -3.647 -1.013 0.284
O10 -3.463 -1.059 -1.162
H11 4.062 0.193 1.150
H12 4.429 -1.411 0.320
H13 2.340 -1.190 -1.021
H14 1.803 1.378 -1.030
H15 1.845 0.891 1.716
H16 -0.309 2.086 -0.429
H17 -2.636 1.439 -0.530
H18 -1.590 -1.474 -0.233
H19 -4.298 -0.205 0.588
H20 -3.805 -1.997 0.756

Forces:
C1 0.992 -1.055 0.203
C2 2.356 0.464 1.996
C3 -0.457 1.702 -0.818
O4 -0.148 -1.200 -0.101
O5 -1.782 1.593 -0.110
C6 3.116 -1.192 0.482
C7 -1.816 -0.137 -0.189
C8 0.811 -0.183 -0.853
C9 -1.001 -0.853 -0.215
O10 0.354 0.095 1.067
H11 -0.599 -0.193 -0.613
H12 -1.035 0.965 -0.190
H13 -0.426 -0.965 -0.980
H14 -0.208 -0.384 0.513
H15 0.045 0.457 -0.180
H16 0.024 0.089 -0.063
H17 -0.126 0.007 0.035
H18 -0.113 0.169 0.075
H19 0.008 -0.029 0.200
H20 0.007 0.648 -0.256

## OCC[C@H]1CCC=C[C@H]1CF

Energy above the relaxed shape: 1.682 eV

Positions:
O1 -2.310 1.694 -1.556
C2 -1.609 2.148 -0.357
C3 -0.121 1.750 -0.330
C4 0.073 0.226 -0.434
C5 1.531 -0.145 -0.592
C6 1.606 -1.627 -1.024
C7 0.796 -2.534 -0.170
C8 -0.211 -2.103 0.607
C9 -0.570 -0.572 0.667
C10 -0.182 -0.187 2.168
F11 -0.907 0.992 2.429
H12 -1.923 2.163 -2.272
H13 -1.549 3.251 -0.147
H14 -2.154 1.754 0.472
H15 0.394 2.087 0.489
H16 0.398 2.187 -1.255
H17 -0.425 -0.080 -1.364
H18 2.075 0.044 0.299
H19 1.975 0.435 -1.285
H20 1.475 -1.834 -2.110
H21 2.688 -1.995 -0.870
H22 0.968 -3.567 -0.159
H23 -0.833 -2.743 1.135
H24 -1.595 -0.552 0.629
H25 -0.432 -0.809 2.813
H26 0.891 0.119 2.215

Forces:
O1 0.417 0.397 2.027
C2 1.000 0.936 -0.185
C3 -1.056 -1.664 -3.505
C4 -0.094 0.586 -0.538
C5 -1.968 -2.665 0.764
C6 2.915 -0.750 0.418
C7 -1.518 1.107 0.566
C8 1.255 2.854 -1.909
C9 2.785 -2.511 2.537
C10 2.332 6.991 -7.955
F11 0.008 0.101 0.535
H12 0.393 0.510 -0.968
H13 -0.835 -0.583 -0.920
H14 -0.235 -0.522 0.387
H15 0.922 1.209 2.212
H16 -0.713 -0.359 1.139
H17 -0.030 -0.018 0.149
H18 0.475 -0.207 1.102
H19 1.367 1.981 -2.591
H20 -0.409 0.501 0.625
H21 -1.221 0.641 -0.245
H22 0.502 -1.352 -0.334
H23 -0.854 -1.179 1.063
H24 -2.567 0.422 -0.126
H25 -2.151 -5.845 5.632
H26 -0.722 -0.580 0.123